## Calculated conformers (gas phase, atoms numbered as in the SMILES, hydrogens last, from a machine-learned potential, ±0.1 kcal/mol)

### FC(F)(F)/C=C/[C@@H]1C[C@H]1c1ccco1

conformer: shape | energy above the lowest (kcal/mol)
1: F1-C2-C5-C6 -122°; C5-C6-C7-C8 -147°; C8-C9-C10-C11 -20° | 0.00
2: F1-C2-C5-C6 2°; C5-C6-C7-C8 -10°; C8-C9-C10-C11 -150° | 0.56
3: F1-C2-C5-C6 119°; C5-C6-C7-C8 -17°; C8-C9-C10-C11 -147° | 0.59
4: F1-C2-C5-C6 124°; C5-C6-C7-C8 -11°; C8-C9-C10-C11 -19° | 1.20

### CC(=O)N(C)Cc1cc(F)c2nc(C(=O)NN)cnc2c1

1: C1-C2-N4-C5 9°; C2-N4-C6-C7 -96°; N4-C6-C7-C8 67°; N12-C13-C14-O15 -179°; C13-C14-N16-N17 -179° | 0.00
2: C1-C2-N4-C5 -5°; C2-N4-C6-C7 99°; N4-C6-C7-C8 160°; N12-C13-C14-O15 178°; C13-C14-N16-N17 177° | 1.34
3: C1-C2-N4-C5 13°; C2-N4-C6-C7 -93°; N4-C6-C7-C8 -102°; N12-C13-C14-O15 176°; C13-C14-N16-N17 175° | 1.63

### CCO[C@@H]1CNC[C@]2(CC)CCCC[C@@H]12

1: C1-C2-O3-C4 -178°; C2-O3-C4-C5 -81°; C7-C8-C9-C10 -70°; O3 on C4 equatorial; C9 on C8 axial; C11 on C8 equatorial; C14 on C15 equatorial; C7 on C8 equatorial; C9 on C8 axial; C4 on C15 equatorial | 0.00
2: C1-C2-O3-C4 -84°; C2-O3-C4-C5 -91°; C7-C8-C9-C10 -68°; O3 on C4 equatorial; C9 on C8 axial; C11 on C8 equatorial; C14 on C15 equatorial; C7 on C8 equatorial; C9 on C8 axial; C4 on C15 equatorial | 0.01
3: C1-C2-O3-C4 -84°; C2-O3-C4-C5 -90°; C7-C8-C9-C10 -71°; O3 on C4 equatorial; C9 on C8 axial; C11 on C8 equatorial; C14 on C15 equatorial; C7 on C8 equatorial; C9 on C8 axial; C4 on C15 equatorial | 0.82
4: C1-C2-O3-C4 72°; C2-O3-C4-C5 -118°; C7-C8-C9-C10 -70°; O3 on C4 equatorial; C9 on C8 axial; C11 on C8 equatorial; C14 on C15 equatorial; C7 on C8 equatorial; C9 on C8 axial; C4 on C15 equatorial | 1.11
5: C1-C2-O3-C4 114°; C2-O3-C4-C5 -73°; C7-C8-C9-C10 -71°; O3 on C4 equatorial; C9 on C8 axial; C11 on C8 equatorial; C14 on C15 equatorial; C7 on C8 equatorial; C9 on C8 axial; C4 on C15 equatorial | 1.58

### CC(=O)/C=C/OCCCl

1: C1-C2-C4-C5 -178°; C4-C5-O6-C7 1°; C5-O6-C7-C8 -180°; O6-C7-C8-Cl9 -179° | 0.00
2: C1-C2-C4-C5 0°; C4-C5-O6-C7 0°; C5-O6-C7-C8 179°; O6-C7-C8-Cl9 180° | 0.11
3: C1-C2-C4-C5 0°; C4-C5-O6-C7 -1°; C5-O6-C7-C8 -179°; O6-C7-C8-Cl9 69° | 0.33
4: C1-C2-C4-C5 -179°; C4-C5-O6-C7 1°; C5-O6-C7-C8 179°; O6-C7-C8-Cl9 -69° | 0.55
5: C1-C2-C4-C5 0°; C4-C5-O6-C7 -1°; C5-O6-C7-C8 82°; O6-C7-C8-Cl9 178° | 0.93

### C#CCOC(=O)CCCO

1: C2-C3-O4-C5 178°; C3-O4-C5-O6 -1°; O4-C5-C7-C8 -169°; C5-C7-C8-C9 79°; C7-C8-C9-O10 -51°; hydrogen bond O10-H···O6 2.20 Å | 0.00
2: C2-C3-O4-C5 82°; C3-O4-C5-O6 2°; O4-C5-C7-C8 -162°; C5-C7-C8-C9 78°; C7-C8-C9-O10 -51°; hydrogen bond O10-H···O6 2.29 Å | 0.00
3: C2-C3-O4-C5 -179°; C3-O4-C5-O6 -2°; O4-C5-C7-C8 162°; C5-C7-C8-C9 69°; C7-C8-C9-O10 -88°; hydrogen bond O10-H···O6 1.88 Å | 0.53
4: C2-C3-O4-C5 -83°; C3-O4-C5-O6 -3°; O4-C5-C7-C8 164°; C5-C7-C8-C9 -69°; C7-C8-C9-O10 -61° | 0.72
5: C2-C3-O4-C5 179°; C3-O4-C5-O6 0°; O4-C5-C7-C8 169°; C5-C7-C8-C9 -71°; C7-C8-C9-O10 -59° | 1.04

### O=C(O)C/C(=C/CCO)C1CC1

1: O1-C2-O3-H13 -1°; O1-C2-C4-C5 -143°; C2-C4-C5-C6 -111°; C5-C6-C7-C8 -99°; C6-C7-C8-O9 61° | 0.00
2: O1-C2-O3-H13 1°; O1-C2-C4-C5 10°; C2-C4-C5-C6 -115°; C5-C6-C7-C8 118°; C6-C7-C8-O9 -61° | 0.44
3: O1-C2-O3-H13 1°; O1-C2-C4-C5 8°; C2-C4-C5-C6 -116°; C5-C6-C7-C8 120°; C6-C7-C8-O9 62° | 1.68
4: O1-C2-O3-H13 1°; O1-C2-C4-C5 8°; C2-C4-C5-C6 -115°; C5-C6-C7-C8 115°; C6-C7-C8-O9 180° | 1.74
5: O1-C2-O3-H13 1°; O1-C2-C4-C5 8°; C2-C4-C5-C6 -114°; C5-C6-C7-C8 -115°; C6-C7-C8-O9 -175° | 1.78